Reaction enthalpies from bond strengths (computed, gas phase, 298.15 K, bond dissociation enthalpies in kJ/mol, machine-learned potential, ±2 kJ/mol)

NCc1cccc(C=O)n1 + CCl (chloromethane) → C (methane) + NCc1cc(Cl)cc(C=O)n1; broken H-C in NCc1cccc(C=O)n1 468.5, C-Cl in CCl (chloromethane) 349.7; formed H-C in C (methane) 438.0, C-Cl in NCc1cc(Cl)cc(C=O)n1 401.0; ΔH 818.2 - 839.0 = -20.8 kJ/mol